# Conformers of CN[C@H]1S[C@]1(C#N)C(N)=O (calculated, gas phase, atoms numbered as in the SMILES, hydrogens last, ±0.4 kJ/mol)

{"conformer": "1", "shape": "C1-N2-C3-S4 79°; S4-C5-C8-N9 119°; C5-C8-N9-H16 5°", "delta_e_kj_per_mol": 0.0}
{"conformer": "2", "shape": "C1-N2-C3-S4 -167°; S4-C5-C8-N9 125°; C5-C8-N9-H16 5°", "delta_e_kj_per_mol": 18.0}
{"conformer": "3", "shape": "C1-N2-C3-S4 83°; S4-C5-C8-N9 121°; C5-C8-N9-H16 5°", "delta_e_kj_per_mol": 18.2}
{"conformer": "4", "shape": "C1-N2-C3-S4 77°; S4-C5-C8-N9 -123°; C5-C8-N9-H16 -171°", "delta_e_kj_per_mol": 20.8}
{"conformer": "5", "shape": "C1-N2-C3-S4 -163°; S4-C5-C8-N9 55°; C5-C8-N9-H16 -177°", "delta_e_kj_per_mol": 23.3}